**Computed conformers (isolated molecules, atoms numbered as in the SMILES, hydrogens last, ±0.1 kcal/mol)**

O=C(Cc1ccc([N+](=O)[O-])cc1)OC[C@H]1CO1

conformer: shape | relative energy (kcal/mol)
1: O1-C2-C3-C4 116°; C2-C3-C4-C5 -64°; C6-C7-N8-O9 -178°; O1-C2-O13-C14 -11°; C2-O13-C14-C15 -91° | 0.00
2: O1-C2-C3-C4 89°; C2-C3-C4-C5 89°; C6-C7-N8-O9 1°; O1-C2-O13-C14 -6°; C2-O13-C14-C15 -79° | 0.62
3: O1-C2-C3-C4 91°; C2-C3-C4-C5 112°; C6-C7-N8-O9 180°; O1-C2-O13-C14 -3°; C2-O13-C14-C15 -85° | 0.81
4: O1-C2-C3-C4 -101°; C2-C3-C4-C5 77°; C6-C7-N8-O9 -179°; O1-C2-O13-C14 2°; C2-O13-C14-C15 -81° | 0.83
5: O1-C2-C3-C4 -92°; C2-C3-C4-C5 -89°; C6-C7-N8-O9 180°; O1-C2-O13-C14 3°; C2-O13-C14-C15 -176° | 0.95

O=C(Cc1ccccc1)OCC(F)(F)F

1: O1-C2-C3-C4 97°; C2-C3-C4-C5 -86°; O1-C2-O10-C11 -3°; C2-O10-C11-C12 177°; O10-C11-C12-F13 180° | 0.00
2: O1-C2-C3-C4 -96°; C2-C3-C4-C5 -96°; O1-C2-O10-C11 3°; C2-O10-C11-C12 179°; O10-C11-C12-F13 -180° | 0.01
3: O1-C2-C3-C4 -92°; C2-C3-C4-C5 -91°; O1-C2-O10-C11 3°; C2-O10-C11-C12 -175°; O10-C11-C12-F13 -59° | 0.03
4: O1-C2-C3-C4 -89°; C2-C3-C4-C5 -102°; O1-C2-O10-C11 0°; C2-O10-C11-C12 -104°; O10-C11-C12-F13 -180° | 0.29
5: O1-C2-C3-C4 6°; C2-C3-C4-C5 93°; O1-C2-O10-C11 0°; C2-O10-C11-C12 -179°; O10-C11-C12-F13 61° | 0.75

O=C(Cc1ccccc1)OCC1CC1

1: O1-C2-C3-C4 -99°; C2-C3-C4-C5 -96°; O1-C2-O10-C11 0°; C2-O10-C11-C12 -97°; O10-C11-C12-C13 153° | 0.00
2: O1-C2-C3-C4 -100°; C2-C3-C4-C5 -97°; O1-C2-O10-C11 3°; C2-O10-C11-C12 175°; O10-C11-C12-C13 -80° | 0.02
3: O1-C2-C3-C4 -87°; C2-C3-C4-C5 -102°; O1-C2-O10-C11 1°; C2-O10-C11-C12 -77°; O10-C11-C12-C13 -145° | 0.04
4: O1-C2-C3-C4 -96°; C2-C3-C4-C5 -103°; O1-C2-O10-C11 2°; C2-O10-C11-C12 175°; O10-C11-C12-C13 -83° | 0.04
5: O1-C2-C3-C4 -95°; C2-C3-C4-C5 82°; O1-C2-O10-C11 2°; C2-O10-C11-C12 -179°; O10-C11-C12-C13 82° | 0.11

O=C(Cc1ccccc1)OC[C@H]1CO1

1: O1-C2-C3-C4 116°; C2-C3-C4-C5 -67°; O1-C2-O10-C11 -12°; C2-O10-C11-C12 -93°; O10-C11-C12-C13 -24° | 0.00
2: O1-C2-C3-C4 -99°; C2-C3-C4-C5 -97°; O1-C2-O10-C11 2°; C2-O10-C11-C12 -80°; O10-C11-C12-C13 -146° | 0.62
3: O1-C2-C3-C4 99°; C2-C3-C4-C5 -80°; O1-C2-O10-C11 -1°; C2-O10-C11-C12 -179°; O10-C11-C12-C13 -150° | 0.72
4: O1-C2-C3-C4 104°; C2-C3-C4-C5 94°; O1-C2-O10-C11 -2°; C2-O10-C11-C12 -171°; O10-C11-C12-C13 -149° | 0.75
5: O1-C2-C3-C4 -97°; C2-C3-C4-C5 -99°; O1-C2-O10-C11 2°; C2-O10-C11-C12 -88°; O10-C11-C12-C13 99° | 0.79

O=C(Cc1ccccc1)OCCl

1: O1-C2-C3-C4 95°; C2-C3-C4-C5 -81°; O1-C2-O10-C11 -6°; C2-O10-C11-Cl12 -85° | 0.00
2: O1-C2-C3-C4 99°; C2-C3-C4-C5 106°; O1-C2-O10-C11 -7°; C2-O10-C11-Cl12 -83° | 0.01
3: O1-C2-C3-C4 -11°; C2-C3-C4-C5 85°; O1-C2-O10-C11 -4°; C2-O10-C11-Cl12 -84° | 0.47
4: O1-C2-C3-C4 -95°; C2-C3-C4-C5 -95°; O1-C2-O10-C11 2°; C2-O10-C11-Cl12 -180° | 1.52
5: O1-C2-C3-C4 -93°; C2-C3-C4-C5 79°; O1-C2-O10-C11 2°; C2-O10-C11-Cl12 176° | 1.54

O=C(Cc1ccccc1)OC[N+](=O)[O-]

1: O1-C2-C3-C4 -115°; C2-C3-C4-C5 -100°; O1-C2-O10-C11 -4°; C2-O10-C11-N12 -80°; O10-C11-N12-O13 3° | 0.00
2: O1-C2-C3-C4 -15°; C2-C3-C4-C5 -103°; O1-C2-O10-C11 -6°; C2-O10-C11-N12 -79°; O10-C11-N12-O13 -176° | 0.17
3: O1-C2-C3-C4 -4°; C2-C3-C4-C5 82°; O1-C2-O10-C11 -6°; C2-O10-C11-N12 -78°; O10-C11-N12-O13 3° | 0.22
4: O1-C2-C3-C4 -8°; C2-C3-C4-C5 -92°; O1-C2-O10-C11 -6°; C2-O10-C11-N12 -79°; O10-C11-N12-O13 4° | 0.25
5: O1-C2-C3-C4 1°; C2-C3-C4-C5 -96°; O1-C2-O10-C11 5°; C2-O10-C11-N12 79°; O10-C11-N12-O13 -2° | 0.34